Geometry of CC(=O)N[C@H]1CC[C@@H]([C@@H](C)c2ncc3c(n2)SCC3)CC1, C16H23N3OS, calculated (isolated molecules, Å, at the energy minimum)

Rotational constants (GHz): 0.667, 0.114, 0.113

44
C16H23N3OS
C 1.666 2.407 -2.325
C -2.958 -2.880 2.800
N 1.904 2.094 0.343
H 0.254 -1.096 -1.333
C -2.204 -0.704 -0.089
C 2.009 4.810 -2.341
C 0.312 -0.964 -0.247
O -3.430 -3.911 2.349
H -3.275 -2.545 0.259
H -2.385 -1.698 4.542
H 1.692 5.117 -4.491
C 1.667 -0.310 0.069
H 2.761 -1.268 -1.530
N -2.403 -1.929 2.007
H -2.321 -0.833 -1.168
H 3.067 5.008 -2.531
H 1.590 5.679 -1.835
H -1.271 -3.170 -0.932
H -2.608 -3.439 4.818
C 2.852 -1.123 -0.454
C -1.178 -2.976 0.140
H -2.004 -1.115 2.438
H 0.221 4.743 -3.577
H 2.906 -2.097 0.029
H -4.010 -2.405 4.581
C 1.734 1.081 -0.504
S 1.496 2.764 -4.032
C -0.846 -0.062 0.184
C 1.287 4.540 -3.665
H -0.794 0.896 -0.335
H 3.788 -0.602 -0.258
H 2.142 4.141 0.508
N 1.606 1.181 -1.841
H -0.732 0.168 1.250
C -2.338 -2.076 0.560
H -1.268 -3.933 0.653
C 1.986 3.326 -0.189
H 1.753 -0.198 1.152
H -3.013 -0.054 0.247
C 0.176 -2.332 0.422
C 1.877 3.549 -1.543
C -2.978 -2.572 4.278
H 0.305 -2.211 1.503
H 0.966 -3.003 0.087